Enthalpies of isomers, computed (gas phase, 298.15 K)

**C9H16O3S (±0.2 kcal/mol)**

{"isomer": "C[S@@](=O)CC(=O)C[C@@H](O)C1CCC1", "enthalpy_above_the_lowest_of_these_kcal_per_mol": 0.8}
{"isomer": "C[S@@](=O)CC(=O)C[C@H](O)C1CCC1", "enthalpy_above_the_lowest_of_these_kcal_per_mol": 0.0}

**C7H10N2O3 (±0.2 kcal/mol)**

{"isomer": "CC(=O)NCC(=O)/C=C\\C(N)=O", "enthalpy_above_the_lowest_of_these_kcal_per_mol": 2.6}
{"isomer": "CC(=O)NCC(=O)/C=C/C(N)=O", "enthalpy_above_the_lowest_of_these_kcal_per_mol": 0.0}

**C5H14OSi (±0.3 kcal/mol)**

{"isomer": "CC(C)C[C@@H](O)[SiH3]", "enthalpy_above_the_lowest_of_these_kcal_per_mol": 30.1}
{"isomer": "C[C@@H](O)[Si](C)(C)C", "enthalpy_above_the_lowest_of_these_kcal_per_mol": 0.0}

**C10H9NO2 (±0.6 kcal/mol)**

{"isomer": "OCc1ccc(-c2ccncc2)o1", "enthalpy_above_the_lowest_of_these_kcal_per_mol": 43.2}
{"isomer": "COc1c[nH]c2cc(C=O)ccc12", "enthalpy_above_the_lowest_of_these_kcal_per_mol": 38.3}
{"isomer": "Nc1ccc(-c2ccc(O)o2)cc1", "enthalpy_above_the_lowest_of_these_kcal_per_mol": 33.7}
{"isomer": "COc1ccc2c(C=O)c[nH]c2c1", "enthalpy_above_the_lowest_of_these_kcal_per_mol": 33.5}
{"isomer": "O=Cc1ccc2c(CO)c[nH]c2c1", "enthalpy_above_the_lowest_of_these_kcal_per_mol": 27.2}
{"isomer": "O=Cc1c[nH]c2cc(CO)ccc12", "enthalpy_above_the_lowest_of_these_kcal_per_mol": 27.0}
{"isomer": "CC(=O)c1ccc2c(O)c[nH]c2c1", "enthalpy_above_the_lowest_of_these_kcal_per_mol": 23.6}
{"isomer": "CC(=O)c1c[nH]c2cc(O)ccc12", "enthalpy_above_the_lowest_of_these_kcal_per_mol": 16.6}
{"isomer": "CC(=O)Oc1ccc2cc[nH]c2c1", "enthalpy_above_the_lowest_of_these_kcal_per_mol": 15.8}
{"isomer": "COC(=O)c1ccc2cc[nH]c2c1", "enthalpy_above_the_lowest_of_these_kcal_per_mol": 13.8}
{"isomer": "Cc1c[nH]c2cc(C(=O)O)ccc12", "enthalpy_above_the_lowest_of_these_kcal_per_mol": 1.0}
{"isomer": "Cc1ccc2c(C(=O)O)c[nH]c2c1", "enthalpy_above_the_lowest_of_these_kcal_per_mol": 0.0}